**Deprotonation enthalpies (computed, isolated molecules, 298.15 K, from a machine-learned potential, ±0.02 eV)**

CC(=O)N(C)C[N+](=O)[O-]

ion formed,atom,deprotonation enthalpy (eV)
CC(=O)N(C)[CH-][N+](=O)[O-],C,14.957
[CH2-]C(=O)N(C)C[N+](=O)[O-],C,15.715

CC(=O)N(C)C[SiH3]

ion formed,atom,deprotonation enthalpy (eV)
[CH2-]C(=O)N(C)C[SiH3],C,16.208

CC(=O)N(C)Cc1ccc(C#N)cc1

ion formed,atom,deprotonation enthalpy (eV)
[CH2-]C(=O)N(C)Cc1ccc(C#N)cc1,C,15.808